## Vibrations, computed (isolated molecules, harmonic)

### NC1C=COC=C1, C5H7NO

Frequencies (harmonic, cm-1): 99, 261, 310, 353, 487, 513, 641, 651, 770, 780, 842, 891, 931, 946, 953, 1006, 1030, 1099, 1135, 1198, 1235, 1305, 1354, 1394, 1418, 1454, 1652, 1674, 1731, 3025, 3187, 3207, 3231, 3238, 3483, 3575
Zero-point energy: 73.0 kcal/mol
Entropy at 298.15 K (vibrations below 60 cm^-1 counted as 60): 326.1 J/(mol K)
Rotational constants (GHz): 5.068, 2.597, 1.894

### O=C(O)CC[C@H](Cl)B(O)O, C4H8BClO4

Frequencies (harmonic, cm-1): 36, 38, 43, 96, 158, 215, 235, 292, 337, 370, 462, 496, 527, 556, 609, 627, 640, 657, 693, 824, 844, 904, 984, 1025, 1042, 1055, 1115, 1157, 1203, 1222, 1239, 1312, 1336, 1387, 1411, 1432, 1448, 1466, 1475, 1814, 3053, 3064, 3091, 3103, 3111, 3773, 3819, 3857
Zero-point energy: 85.3 kcal/mol
Entropy at 298.15 K (vibrations below 60 cm^-1 counted as 60): 438.0 J/(mol K)
Rotational constants (GHz): 1.832, 0.624, 0.518